Deprotonation enthalpies of C#CCC(Nc1ccc([N+](=O)[O-])cc1)C(=O)O (computed, isolated molecules, 298.15 K, from a machine-learned potential, ±0.6 kcal/mol):

ion formed	atom	deprotonation enthalpy (kcal/mol)
C#CCC(Nc1ccc([N+](=O)[O-])cc1)C(=O)[O-]	O	319.1
C#CCC([N-]c1ccc([N+](=O)[O-])cc1)C(=O)O	N	325.9
C#CC[C-](Nc1ccc([N+](=O)[O-])cc1)C(=O)O	C	343.6
[C-]#CCC(Nc1ccc([N+](=O)[O-])cc1)C(=O)O	C	354.3